Calculated geometry of CC(C)[C@]1(Cl)[C@H](/C(Cl)=C(\O)c2nn[nH]n2)C[C@H]2SCN[C@H]21, C12H17Cl2N5OS (isolated molecules, Å, at the energy minimum)

38
C12H17Cl2N5OS
H 3.3047 1.1837 -2.0564
N -1.9261 -1.5239 2.3759
H -1.6946 -2.4035 -0.6498
S -1.4344 -3.8579 1.2277
H -1.1765 -1.6368 3.0483
H 1.7704 1.6817 0.5329
Cl 0.9743 -0.9127 2.5706
C 0.5132 -0.0187 -1.3489
H 1.0601 -2.8611 0.4573
C 0.7815 -0.8005 -0.0947
H 0.3621 2.7325 -5.7500
Cl -1.0776 -0.0616 -2.0239
N 0.8858 2.3771 -4.9675
H -2.0784 1.0566 2.4262
H 0.8741 3.0220 1.2472
C -0.0192 -0.3370 1.1570
C -1.1133 1.5574 2.4573
C -2.5723 -2.8024 2.2088
H -3.5048 -2.6863 1.6583
H 0.5902 -2.6657 -1.2331
H -1.2768 2.6349 2.4552
C 0.4253 -2.2953 -0.2230
C -1.0368 -2.4107 0.2155
H -0.6294 1.2932 3.3979
C 1.0836 1.9557 1.3312
C -0.2262 1.1759 1.2771
H 1.5861 1.7879 2.2830
H -0.7523 1.4505 0.3566
C 1.3842 1.4130 -3.2388
N 0.3345 1.6317 -4.0255
H -2.0517 -0.5283 0.5552
C 1.4861 0.6514 -1.9944
H -2.7727 -3.2737 3.1668
C -1.3359 -1.1503 1.0973
H 1.8430 -0.6780 0.1037
N 2.5062 2.0158 -3.7144
O 2.7447 0.6580 -1.4694
N 2.1691 2.6254 -4.8172

Rotational constants (GHz): 0.478, 0.151, 0.136